Conformers, computed (isolated molecules, atoms numbered as in the SMILES, hydrogens last, from a machine-learned potential, ±0.4 kJ/mol)

C#CCNS(=O)(=O)CCl:

| conformer | shape | relative energy (kJ/mol) |
| --- | --- | --- |
| 1 | C2-C3-N4-S5 -81°; C3-N4-S5-O6 -173°; N4-S5-C8-Cl9 59° | 0.0 |
| 2 | C2-C3-N4-S5 170°; C3-N4-S5-O6 -46°; N4-S5-C8-Cl9 54° | 7.5 |
| 3 | C2-C3-N4-S5 -175°; C3-N4-S5-O6 144°; N4-S5-C8-Cl9 60° | 8.0 |
| 4 | C2-C3-N4-S5 -98°; C3-N4-S5-O6 145°; N4-S5-C8-Cl9 59° | 8.0 |

CC(C)C[C@@](N)(O)C=O:

| conformer | shape | relative energy (kJ/mol) |
| --- | --- | --- |
| 1 | C1-C2-C4-C5 -62°; C2-C4-C5-N6 -171°; C4-C5-N6-H19 171°; C4-C5-O7-H21 139°; C4-C5-C8-O9 -136°; hydrogen bond O7-H···O9 2.07 Å | 0.0 |
| 2 | C1-C2-C4-C5 -169°; C2-C4-C5-N6 166°; C4-C5-N6-H19 165°; C4-C5-O7-H21 127°; C4-C5-C8-O9 -124°; hydrogen bond O7-H···O9 2.03 Å | 3.5 |
| 3 | C1-C2-C4-C5 -67°; C2-C4-C5-N6 68°; C4-C5-N6-H19 164°; C4-C5-O7-H21 105°; C4-C5-C8-O9 -105°; hydrogen bond O7-H···O9 2.04 Å | 8.1 |
| 4 | C1-C2-C4-C5 -178°; C2-C4-C5-N6 -78°; C4-C5-N6-H19 19°; C4-C5-O7-H21 -155°; C4-C5-C8-O9 110°; hydrogen bond N6-H···O9 2.15 Å | 9.2 |
| 5 | C1-C2-C4-C5 -171°; C2-C4-C5-N6 172°; C4-C5-N6-H19 28°; C4-C5-O7-H21 -150°; C4-C5-C8-O9 95° | 11.1 |

CC(C)(CCl)[C@@]1(Cl)CCC[C@@](C)(N)CN1:

| conformer | shape | relative energy (kJ/mol) |
| --- | --- | --- |
| 1 | C1-C2-C4-Cl5 157°; C1-C2-C6-Cl7 -70°; C10-C11-N13-H33 -174° | 0.0 |
| 2 | C1-C2-C4-Cl5 -50°; C1-C2-C6-Cl7 -169°; C10-C11-N13-H33 91° | 11.1 |
| 3 | C1-C2-C4-Cl5 -57°; C1-C2-C6-Cl7 172°; C10-C11-N13-H33 -52° | 11.3 |
| 4 | C1-C2-C4-Cl5 57°; C1-C2-C6-Cl7 -66°; C10-C11-N13-H33 -178° | 16.0 |
| 5 | C1-C2-C4-Cl5 -160°; C1-C2-C6-Cl7 66°; C10-C11-N13-H33 -50° | 17.6 |

CN(C)C(CN)CN:

| conformer | shape | relative energy (kJ/mol) |
| --- | --- | --- |
| 1 | C1-N2-C4-C5 -175°; N2-C4-C5-N6 -166°; C4-C5-N6-H18 -165°; N2-C4-C7-N8 65°; C4-C7-N8-H22 -171° | 0.0 |
| 2 | C1-N2-C4-C5 177°; N2-C4-C5-N6 52°; C4-C5-N6-H18 -59°; N2-C4-C7-N8 -57°; C4-C7-N8-H22 168° | 1.0 |
| 3 | C1-N2-C4-C5 156°; N2-C4-C5-N6 -60°; C4-C5-N6-H18 53°; N2-C4-C7-N8 164°; C4-C7-N8-H22 -55° | 3.8 |
| 4 | C1-N2-C4-C5 -89°; N2-C4-C5-N6 63°; C4-C5-N6-H18 -73°; N2-C4-C7-N8 -59°; C4-C7-N8-H22 54° | 6.3 |
| 5 | C1-N2-C4-C5 65°; N2-C4-C5-N6 62°; C4-C5-N6-H18 -44°; N2-C4-C7-N8 -166°; C4-C7-N8-H22 -178° | 6.5 |